Relaxed molecules, computed positions (Å). Atoms in the order of the SMILES, hydrogens last

{"atoms": ["C", "S", "O", "C", "C", "C", "C", "H", "H", "H", "H", "H", "H", "H", "H"],
 "positions": [[0.911, 1.996, 0.862], [-0.813, 1.49, 0.762], [-1.267, 1.197, 2.14], [-0.496, -0.061, -0.008], [-0.79, -1.3, 0.409], [-0.267, -1.943, -0.86], [0.062, -0.494, -1.351], [0.929, 2.979, 1.326], [1.445, 1.272, 1.473], [1.327, 2.049, -0.144], [-1.243, -1.678, 1.312], [-1.015, -2.458, -1.46], [0.601, -2.587, -0.735], [-0.506, -0.168, -2.22], [1.12, -0.292, -1.508]]}

SMILES: C[S@](=O)C1=CCC1


{"atoms": ["O", "C", "O", "C", "Cl", "O", "C", "C", "C", "O", "H", "H", "H", "H", "H", "H", "H"],
 "positions": [[0.16, -0.396, -1.549], [-0.107, -1.051, -0.58], [0.114, -2.372, -0.441], [0.616, -3.003, -1.59], [-0.694, -3.443, -2.705], [-0.658, -0.619, 0.545], [-0.954, 0.789, 0.558], [0.267, 1.603, 0.837], [0.148, 2.843, 1.601], [0.671, 1.66, 2.205], [1.083, -3.92, -1.255], [1.295, -2.354, -2.128], [-1.393, 1.069, -0.399], [-1.675, 0.911, 1.36], [1.081, 1.5, 0.132], [0.867, 3.634, 1.439], [-0.824, 3.15, 1.966]]}

SMILES: O=C(OCCl)OC[C@H]1CO1


{"atoms": ["C", "O", "C", "C", "C", "C", "C", "C", "N", "O", "H", "H", "H", "H", "H", "H", "H", "H", "H", "H", "H"],
 "positions": [[-1.134, 2.119, 2.947], [-0.827, 1.549, 1.689], [0.069, 0.523, 1.757], [0.632, -0.003, 0.668], [0.371, 0.496, -0.692], [1.403, 0.374, -1.767], [0.166, -0.468, -1.864], [0.301, -1.928, -1.609], [-0.749, -2.682, -2.044], [1.273, -2.427, -1.072], [-0.251, 2.577, 3.396], [-1.886, 2.881, 2.772], [-1.536, 1.366, 3.628], [0.285, 0.151, 2.752], [1.306, -0.838, 0.796], [-0.266, 1.367, -0.736], [2.3, -0.172, -1.515], [1.514, 1.186, -2.469], [-0.591, -0.178, -2.579], [-0.763, -3.646, -1.767], [-1.617, -2.246, -2.29]]}

SMILES: CO/C=C\[C@H]1C[C@H]1C(N)=O


{"atoms": ["C", "P", "C", "C", "C", "C", "C", "C", "C", "Cl", "H", "H", "H", "H", "H", "H", "H", "H", "H", "H", "H", "H"],
 "positions": [[-0.197, 2.991, 2.166], [-1.367, 1.735, 1.501], [-1.779, 0.892, 3.084], [-0.171, 0.542, 0.849], [-0.266, 0.046, -0.398], [0.656, -0.916, -0.962], [0.534, -1.408, -2.211], [1.452, -2.372, -2.769], [1.387, -2.899, -3.997], [0.161, -2.5, -5.141], [-0.754, 3.716, 2.758], [0.278, 3.517, 1.341], [0.573, 2.539, 2.793], [-2.371, 1.565, 3.704], [-2.376, 0.006, 2.879], [-0.884, 0.6, 3.634], [0.649, 0.21, 1.485], [-1.082, 0.376, -1.034], [1.476, -1.247, -0.334], [-0.287, -1.075, -2.835], [2.272, -2.705, -2.145], [2.099, -3.619, -4.367]]}

SMILES: CP(C)/C=C/C=C/C=C\Cl


{"atoms": ["C", "C", "C", "C", "C", "C", "O", "C", "O", "C", "C", "C", "H", "H", "H", "H", "H", "H", "H", "H", "H", "H", "H", "H", "H", "H"],
 "positions": [[-0.644, -0.13, 3.825], [-0.592, 0.647, 2.734], [-0.039, 0.149, 1.489], [0.063, 0.816, 0.319], [-0.428, 2.234, 0.191], [-1.253, 2.594, -1.017], [-0.195, 3.049, 1.06], [0.671, 0.199, -0.893], [0.951, 0.909, -1.842], [0.913, -1.301, -0.946], [-0.429, -2.017, -1.128], [1.873, -1.648, -2.074], [-0.263, -1.143, 3.811], [-1.059, 0.233, 4.753], [-0.953, 1.664, 2.767], [0.304, -0.879, 1.524], [-0.581, 2.872, -1.825], [-1.848, 1.749, -1.362], [-1.891, 3.436, -0.764], [1.354, -1.617, 0.001], [-0.887, -1.713, -2.069], [-0.275, -3.095, -1.162], [-1.125, -1.794, -0.322], [2.825, -1.135, -1.956], [2.055, -2.723, -2.086], [1.455, -1.353, -3.034]]}

SMILES: C=C/C=C(\C(C)=O)C(=O)C(C)C


{"atoms": ["N", "C", "C", "N", "O", "C", "C", "C", "C", "H", "H", "H", "H", "H", "H", "H", "H", "H", "H", "H", "H"],
 "positions": [[1.598, 2.04, -0.061], [1.652, 0.876, 0.817], [1.032, -0.344, 0.147], [1.858, -0.678, -1.039], [2.065, -1.863, -1.168], [-0.378, -0.094, -0.353], [-1.217, -1.294, -0.844], [-2.441, -0.644, -0.161], [-1.465, 0.178, 0.71], [1.96, 2.853, 0.417], [2.182, 1.885, -0.872], [2.665, 0.613, 1.143], [1.07, 1.093, 1.714], [1.045, -1.204, 0.822], [-0.371, 0.706, -1.091], [-0.92, -2.211, -0.334], [-1.263, -1.481, -1.914], [-2.984, -0.002, -0.852], [-3.146, -1.297, 0.348], [-1.709, 1.214, 0.93], [-1.236, -0.346, 1.64]]}

SMILES: NC[C@H](N=O)C1CCC1